# Conformers (computed, gas phase, atoms numbered as in the SMILES, hydrogens last, ±0.1 kcal/mol)

## COC/C=C/c1ccc(C#N)cc1

conformer  shape                                                   relative energy (kcal/mol)
1          C1-O2-C3-C4 179°; O2-C3-C4-C5 -1°; C4-C5-C6-C7 -14°     0.00
2          C1-O2-C3-C4 -70°; O2-C3-C4-C5 124°; C4-C5-C6-C7 171°    0.35
3          C1-O2-C3-C4 -176°; O2-C3-C4-C5 -125°; C4-C5-C6-C7 -11°  0.58
4          C1-O2-C3-C4 75°; O2-C3-C4-C5 118°; C4-C5-C6-C7 13°      1.87

## COC/C=C\c1ccc(C#N)cc1

conformer  shape                                                 relative energy (kcal/mol)
1          C1-O2-C3-C4 178°; O2-C3-C4-C5 95°; C4-C5-C6-C7 -39°   0.00
2          C1-O2-C3-C4 65°; O2-C3-C4-C5 87°; C4-C5-C6-C7 148°    0.53
3          C1-O2-C3-C4 72°; O2-C3-C4-C5 -143°; C4-C5-C6-C7 145°  0.68
4          C1-O2-C3-C4 69°; O2-C3-C4-C5 20°; C4-C5-C6-C7 39°     2.13

## COC/C=C/c1ccc(F)cc1

conformer  shape                                                  relative energy (kcal/mol)
1          C1-O2-C3-C4 -69°; O2-C3-C4-C5 123°; C4-C5-C6-C7 166°   0.00
2          C1-O2-C3-C4 -71°; O2-C3-C4-C5 122°; C4-C5-C6-C7 -176°  0.00
3          C1-O2-C3-C4 179°; O2-C3-C4-C5 0°; C4-C5-C6-C7 169°     0.10
4          C1-O2-C3-C4 -176°; O2-C3-C4-C5 -126°; C4-C5-C6-C7 10°  0.33
5          C1-O2-C3-C4 -81°; O2-C3-C4-C5 -10°; C4-C5-C6-C7 167°   0.70

## COC/C=C\c1ccc(F)cc1

conformer  shape                                                  relative energy (kcal/mol)
1          C1-O2-C3-C4 179°; O2-C3-C4-C5 94°; C4-C5-C6-C7 145°    0.00
2          C1-O2-C3-C4 179°; O2-C3-C4-C5 -146°; C4-C5-C6-C7 144°  0.41
3          C1-O2-C3-C4 63°; O2-C3-C4-C5 88°; C4-C5-C6-C7 148°     0.46
4          C1-O2-C3-C4 -72°; O2-C3-C4-C5 141°; C4-C5-C6-C7 38°    0.51

## COC/C=C/c1ccco1

conformer  shape                                                 relative energy (kcal/mol)
1          C1-O2-C3-C4 -180°; O2-C3-C4-C5 0°; C4-C5-C6-C7 -180°  0.00
2          C1-O2-C3-C4 -69°; O2-C3-C4-C5 123°; C4-C5-C6-C7 179°  0.24
3          C1-O2-C3-C4 177°; O2-C3-C4-C5 123°; C4-C5-C6-C7 178°  0.65
4          C1-O2-C3-C4 -69°; O2-C3-C4-C5 122°; C4-C5-C6-C7 0°    1.37
5          C1-O2-C3-C4 180°; O2-C3-C4-C5 0°; C4-C5-C6-C7 0°      1.57

## COC/C=C\c1ccco1

conformer  shape                                                  relative energy (kcal/mol)
1          C1-O2-C3-C4 178°; O2-C3-C4-C5 179°; C4-C5-C6-C7 -179°  0.00
2          C1-O2-C3-C4 180°; O2-C3-C4-C5 -176°; C4-C5-C6-C7 -3°   0.39
3          C1-O2-C3-C4 73°; O2-C3-C4-C5 -150°; C4-C5-C6-C7 172°   0.63
4          C1-O2-C3-C4 74°; O2-C3-C4-C5 -132°; C4-C5-C6-C7 175°   0.67
5          C1-O2-C3-C4 -73°; O2-C3-C4-C5 117°; C4-C5-C6-C7 179°   0.70